## Reaction enthalpies from bond strengths, calculated (isolated molecules, 298.15 K, bond dissociation enthalpies in kcal/mol, ±0.5 kcal/mol)

CC#CCC#CCC(C)=O + hydrogen chloride (Cl) → CC(=O)CC#CCCl + propyne (C#CC)
Broken: C-C in CC#CCC#CCC(C)=O 110.6, Cl-H in hydrogen chloride (Cl) 103.0
Formed: C-Cl in CC(=O)CC#CCCl 70.0, C-H in propyne (C#CC) 133.4
ΔH = 213.6 - 203.4 = 10.2 kcal/mol